## Conformers of NC(=O)[C@H]1CCC=C1C(=O)O (calculated, isolated molecules, atoms numbered as in the SMILES, hydrogens last, ±0.4 kJ/mol)

| conformer | shape | energy above the lowest (kJ/mol) |
| --- | --- | --- |
| 1 | H12-N1-C2-O3 -9°; N1-C2-C4-C5 170°; C7-C8-C9-O10 178°; C8-C9-O11-H20 -180°; hydrogen bond N1-H···O10 2.09 Å | 0.00 |
| 2 | H12-N1-C2-O3 -167°; N1-C2-C4-C5 167°; C7-C8-C9-O10 3°; C8-C9-O11-H20 178° | 11.26 |
| 3 | H12-N1-C2-O3 -165°; N1-C2-C4-C5 170°; C7-C8-C9-O10 172°; C8-C9-O11-H20 -3°; hydrogen bond N1-H···O10 2.05 Å | 19.72 |